A molecule relaxed and distorted, calculated positions (nm). Atoms in the order of the SMILES, hydrogens last

# C#C[C@@H](O)C(C)=O

Relaxed:
13
positions
C -0.0878 -0.1067 -0.2127
C -0.0721 -0.0210 -0.1296
C -0.0509 0.0819 -0.0268
O -0.1696 0.1468 0.0081
C 0.0126 0.0175 0.0975
C 0.1460 -0.0486 0.0820
O -0.0472 0.0245 0.2023
H -0.1037 -0.1811 -0.2867
H 0.0208 0.1550 -0.0657
H -0.1844 0.1244 0.1011
H 0.2186 0.0240 0.0456
H 0.1393 -0.1279 0.0076
H 0.1783 -0.0888 0.1774

115.1 kJ/mol higher:
13
positions
C -0.0942 -0.1166 -0.2107
C -0.0722 -0.0230 -0.1297
C -0.0565 0.0796 -0.0237
O -0.1745 0.1496 0.0121
C 0.0099 0.0160 0.1014
C 0.1471 -0.0467 0.0860
O -0.0524 0.0213 0.2038
H -0.1018 -0.1867 -0.2929
H 0.0250 0.1518 -0.0678
H -0.1811 0.1264 0.0929
H 0.2127 0.0232 0.0490
H 0.1389 -0.1361 0.0114
H 0.1678 -0.0904 0.1740